Calculated electron affinities of radicals (isolated molecules, 298.15 K, ±2 kJ/mol)

{"radical": "[CH2]C(=O)OCC(=N)OCC", "anion": "[CH2-]C(=O)OCC(=N)OCC", "electron_affinity_kj_per_mol": 203}
{"radical": "CC#CC([O])(C#N)CCC", "anion": "CC#CC([O-])(C#N)CCC", "electron_affinity_kj_per_mol": 297}